Bond dissociation enthalpies (calculated, isolated molecules, 298.15 K, from a machine-learned potential, ±3 kJ/mol)

N#CC#Cn1nnc2nc(F)cc(C(=O)c3noc4c3SCC4)c21:

bond	radicals formed	bond dissociation enthalpy (kJ/mol)
C-H	N#CC#Cn1nnc2nc(F)cc(C(=O)c3noc4c3SC[CH]4)c21 + hydrogen atom, [H]	342.6
C-H	N#CC#Cn1nnc2nc(F)cc(C(=O)c3noc4c3S[CH]C4)c21 + hydrogen atom, [H]	384.5
C-C	N#CC#Cn1nnc2nc(F)c[c]c21 + O=[C]c1noc2c1SCC2	431.5
C-C	N#CC#Cn1nnc2nc(F)cc([C]=O)c21 + [c]1noc2c1SCC2	449.0
C-H	N#CC#Cn1nnc2nc(F)[c]c(C(=O)c3noc4c3SCC4)c21 + hydrogen atom, [H]	491.2
C-N	[C]#CC#N + O=C(c1cc(F)nc2c1[N]N=N2)c1noc2c1SCC2	514.7
C-F	N#CC#Cn1nnc2n[c]cc(C(=O)c3noc4c3SCC4)c21 + fluorine atom, [F]	526.9
C-C	[C]#N + [C]#Cn1nnc2nc(F)cc(C(=O)c3noc4c3SCC4)c21	612.1

COc1cncc(C(C)(C)C)c1:

bond	radicals formed	bond dissociation enthalpy (kJ/mol)
C-O	methyl radical, [CH3] + CC(C)(C)c1cncc([O])c1	271.1
C-C	COc1cncc([C](C)C)c1 + methyl radical, [CH3]	317.3
C-H	[CH2]Oc1cncc(C(C)(C)C)c1 + hydrogen atom, [H]	408.7
C-C	COc1c[c]cnc1 + tert-butyl radical, C[C](C)C	412.4
C-O	methoxy radical, C[O] + CC(C)(C)c1c[c]cnc1	423.3
C-H	[CH2]C(C)(C)c1cncc(OC)c1 + hydrogen atom, [H]	426.9
C-H	COc1[c]ncc(C(C)(C)C)c1 + hydrogen atom, [H]	441.3
C-H	COc1cn[c]c(C(C)(C)C)c1 + hydrogen atom, [H]	443.4
C-H	COc1[c]c(C(C)(C)C)cnc1 + hydrogen atom, [H]	464.0